Tautomeric equilibria (computed, gas phase, 298.15 K, ±0.016 eV)

tautomer A: tautomer B | ΔH (A to B) (eV) | ΔG (A to B) (eV)
- c1cnc2c(c1)CCN2: C1=CNC2=NCCC2=C1 | 0.522 | 0.483
- Oc1cnc(O)nn1: O=c1nnc(O)c[nH]1 | 0.494 | 0.473
- Oc1cnc(O)nn1: O=C1CNC(=O)N=N1 | 0.875 | 0.824
- Oc1cnc(O)nn1: O=c1cnc(=O)[nH][nH]1 | 0.250 | 0.221
- Oc1cnc(O)nn1: O=C1CN=C(O)N=N1 | 1.155 | 1.128